Reaction enthalpies from bond strengths, computed (isolated molecules, 298.15 K, bond dissociation enthalpies in kJ/mol, ±2 kJ/mol)

C=CC1CCC(O)CC1 + hydrogen fluoride (F) -> C=CC1CCC(F)CC1 + water (O): ΔH -7 kJ/mol
  broken: C-O in C=CC1CCC(O)CC1 402, F-H in hydrogen fluoride (F) 570
  formed: C-F in C=CC1CCC(F)CC1 483, O-H in water (O) 496

CC(=O)NC1CCC(C(C)=O)CC1 + hydrogen ([H][H]) -> methane (C) + CC(=O)NC1CCC(C=O)CC1: ΔH -24 kJ/mol
  broken: C-C in CC(=O)NC1CCC(C(C)=O)CC1 352, H-H in hydrogen ([H][H]) 435
  formed: C-H in methane (C) 438, C-H in CC(=O)NC1CCC(C=O)CC1 373

CC(=O)NC1CCC(CN)CC1 + hydrogen fluoride (F) -> NCC1CCC(F)CC1 + acetamide (CC(N)=O): ΔH 18 kJ/mol
  broken: C-N in CC(=O)NC1CCC(CN)CC1 399, F-H in hydrogen fluoride (F) 570
  formed: C-F in NCC1CCC(F)CC1 484, N-H in acetamide (CC(N)=O) 467